Conformers (computed, isolated molecules, atoms numbered as in the SMILES, hydrogens last, ±0.1 kcal/mol)

CC#C/C=C/[C@H]1C[C@H]1COC:

conformer,shape,energy above the lowest (kcal/mol)
1,C4-C5-C6-C7 21°; C7-C8-C9-O10 151°; C8-C9-O10-C11 180°,0.00
2,C4-C5-C6-C7 150°; C7-C8-C9-O10 12°; C8-C9-O10-C11 175°,0.33
3,C4-C5-C6-C7 20°; C7-C8-C9-O10 -83°; C8-C9-O10-C11 -179°,0.86
4,C4-C5-C6-C7 -117°; C7-C8-C9-O10 160°; C8-C9-O10-C11 -178°,0.90
5,C4-C5-C6-C7 140°; C7-C8-C9-O10 140°; C8-C9-O10-C11 63°,1.06

CC#C/C=C/[C@H]1C[C@@H]1COC:

conformer,shape,energy above the lowest (kcal/mol)
1,C4-C5-C6-C7 19°; C7-C8-C9-O10 -151°; C8-C9-O10-C11 -179°,0.00
2,C4-C5-C6-C7 18°; C7-C8-C9-O10 -150°; C8-C9-O10-C11 -179°,0.01
3,C4-C5-C6-C7 -97°; C7-C8-C9-O10 -153°; C8-C9-O10-C11 -179°,0.29
4,C4-C5-C6-C7 -90°; C7-C8-C9-O10 82°; C8-C9-O10-C11 179°,0.42
5,C4-C5-C6-C7 18°; C7-C8-C9-O10 -140°; C8-C9-O10-C11 -65°,0.69